## Calculated conformers of C/C=C/C=C\C=C\c1cccs1 (gas phase, atoms numbered as in the SMILES, hydrogens last, ±0.4 kJ/mol)

conformer: shape, relative energy (kJ/mol)
1: C2-C3-C4-C5 -180°; C4-C5-C6-C7 -180°; C6-C7-C8-C9 -180°, 0.00
2: C2-C3-C4-C5 -180°; C4-C5-C6-C7 180°; C6-C7-C8-C9 0°, 4.77
3: C2-C3-C4-C5 -41°; C4-C5-C6-C7 175°; C6-C7-C8-C9 -178°, 12.82
4: C2-C3-C4-C5 -175°; C4-C5-C6-C7 38°; C6-C7-C8-C9 -175°, 14.68
5: C2-C3-C4-C5 42°; C4-C5-C6-C7 -175°; C6-C7-C8-C9 -2°, 17.68